Effects of one substituent, computed (gas phase, 298.15 K, ±0.5 kcal/mol)

Bond dissociation enthalpy:

substituent: molecule; product; bond dissociation enthalpy (kcal/mol)
H: FCc1ccccc1; FCc1cc[c]cc1 + [H]; 112.7
vinyl: C=Cc1cccc(CF)c1; C=Cc1[c]ccc(CF)c1 + [H]; 112.6
methoxy: COc1cccc(CF)c1; COc1[c]ccc(CF)c1 + [H]; 113.2
methyl: Cc1cccc(CF)c1; Cc1[c]ccc(CF)c1 + [H]; 112.9
2-thienyl: FCc1cccc(-c2cccs2)c1; FCc1cc[c]c(-c2cccs2)c1 + [H]; 113.0
fluoro: FCc1cccc(F)c1; FCc1cc[c]c(F)c1 + [H]; 115.6
chloro: FCc1cccc(Cl)c1; FCc1cc[c]c(Cl)c1 + [H]; 114.8
2-furyl: FCc1cccc(-c2ccco2)c1; FCc1cc[c]c(-c2ccco2)c1 + [H]; 113.2

Proton affinity:

substituent: molecule; product; proton affinity (kcal/mol)
trifluoromethyl: O=C(NCCl)OCC(F)(F)F; O=C(NCCl)[OH+]CC(F)(F)F; 170.4
hydroxymethyl: O=C(NCCl)OCCO; O=C(NCCl)[OH+]CCO; 182.8
isopropyl: CC(C)COC(=O)NCCl; CC(C)C[OH+]C(=O)NCCl; 178.4
cyclopropyl: O=C(NCCl)OCC1CC1; O=C(NCCl)[OH+]CC1CC1; 179.9
fluoro: O=C(NCCl)OCF; O=C(NCCl)[OH+]CF; 168.8
mercapto: O=C(NCCl)OCS; O=C(NCCl)[OH+]CS; 177.2
bromo: O=C(NCCl)OCBr; O=C(NCCl)[OH+]CBr; 166.9
benzyl: O=C(NCCl)OCCc1ccccc1; O=C(NCCl)[OH+]CCc1ccccc1; 183.6

amino: N#CCNS(=O)(=O)CN; N#CCNS(=O)(=[OH+])CN; 189.9
phenyl: N#CCNS(=O)(=O)Cc1ccccc1; N#CCNS(=O)(=[OH+])Cc1ccccc1; 191.5
vinyl: C=CCS(=O)(=O)NCC#N; C=CCS(=O)(=[OH+])NCC#N; 188.3
mercapto: N#CCNS(=O)(=O)CS; N#CCNS(=O)(=[OH+])CS; 184.0
methoxy: COCS(=O)(=O)NCC#N; COCS(=O)(=[OH+])NCC#N; 187.0
formyl: N#CCNS(=O)(=O)CC=O; N#CCNS(=O)(=[OH+])CC=O; 187.3
cyclopropyl: N#CCNS(=O)(=O)CC1CC1; N#CCNS(=O)(=[OH+])CC1CC1; 189.1
acetoxy: CC(=O)OCS(=O)(=O)NCC#N; CC(=O)OCS(=O)(=[OH+])NCC#N; 191.2